## Calculated geometry (isolated molecules, Å, at the energy minimum)

30
C9H15F2N3O
O 0.310 -2.639 2.690
F -2.340 0.481 -3.252
C 2.511 1.338 1.195
C 0.018 -1.328 0.765
N 1.877 0.231 0.777
H 2.458 -0.596 0.811
N 3.012 2.336 1.517
C -1.751 1.372 -2.408
C -1.159 0.663 -1.213
H -0.604 -2.293 -1.021
H -2.500 2.117 -2.139
N 0.800 -2.419 1.358
H -1.341 2.527 -0.142
H -1.995 0.116 -0.761
H 0.868 0.244 -1.728
H -0.002 1.989 1.796
C 0.541 -0.021 1.347
H -0.291 -0.681 -2.657
H 1.111 -1.950 -0.966
H 1.110 -2.644 3.220
H 0.629 -0.194 2.424
C -0.391 1.172 1.184
F -0.778 2.003 -3.120
C -0.629 1.701 -0.224
C 0.127 -1.526 -0.752
H 0.292 2.125 -0.627
H 0.553 -3.275 0.871
H -1.343 0.880 1.633
C -0.066 -0.311 -1.657
H -1.027 -1.417 1.080

Structure: N#CN[C@H]1CC[C@@H](C(F)F)CC[C@H]1NO